A distorted molecule: calculated positions (Å) and forces (eV/Å, ±0.009); atoms in the order of the SMILES, hydrogens last

C=CO[C@H](C=O)/C=C/c1ccc(Cl)cc1:

Energy above the relaxed shape: 1.254 eV

atom x y z Fx Fy Fz
C1 -1.172 -3.619 2.828 -0.025 -0.009 0.005
C2 -0.111 -2.829 2.662 0.061 0.030 0.011
O3 0.057 -1.838 1.745 -0.058 -0.033 -0.023
C4 -1.027 -1.633 0.865 0.414 0.128 0.106
C5 -1.148 -2.806 -0.102 -0.020 0.007 -0.084
O6 -2.172 -3.087 -0.669 0.043 -0.001 0.042
C7 -0.780 -0.405 0.042 -5.444 -2.254 -1.033
C8 0.200 0.360 -0.070 8.919 -0.946 5.765
C9 0.636 1.493 -0.736 -0.808 2.189 -2.335
C10 -0.159 1.888 -1.819 0.231 0.700 -0.437
C11 0.136 3.033 -2.541 -0.082 -0.003 -0.129
C12 1.241 3.799 -2.186 -0.042 -0.010 -0.013
Cl13 1.609 5.230 -3.085 0.004 -0.012 0.009
C14 2.054 3.427 -1.125 -0.074 -0.069 -0.025
C15 1.746 2.275 -0.412 0.014 -0.297 0.275
H16 -1.134 -4.356 3.614 0.000 0.001 -0.006
H17 -2.066 -3.568 2.228 -0.005 -0.004 -0.003
H18 0.769 -2.911 3.283 -0.022 0.003 -0.020
H19 -1.966 -1.537 1.417 0.013 0.063 -0.035
H20 -0.199 -3.343 -0.282 -0.014 -0.001 0.015
H21 -1.604 -0.138 -0.608 -0.690 -0.434 0.019
H22 1.133 -0.010 0.753 -2.409 0.990 -2.160
H23 -1.010 1.290 -2.114 -0.006 -0.004 0.026
H24 -0.478 3.333 -3.377 0.008 0.028 -0.016
H25 2.910 4.031 -0.866 0.009 -0.023 0.017
H26 2.377 1.982 0.417 -0.017 -0.040 0.028